## Bond dissociation enthalpies of NCC=C[N+](=O)[O-], computed (gas phase, 298.15 K, machine-learned potential, ±1.8 kJ/mol)

bond,radicals formed,bond dissociation enthalpy (kJ/mol)
C-N,[NH2] (amino radical) + [CH2]C=C[N+](=O)[O-],294.5
C-C,[CH2]N + [CH]=C[N+](=O)[O-],408.5
N-H,[NH]CC=C[N+](=O)[O-] + [H] (hydrogen atom),420.4
C-H,N[CH]C=C[N+](=O)[O-] + [H] (hydrogen atom),306.8
C-H,NC[C]=C[N+](=O)[O-] + [H] (hydrogen atom),459.1
C-H,NCC=[C][N+](=O)[O-] + [H] (hydrogen atom),489.9
C-N,[CH]=CCN + O=[N+][O-],304.0